**Isomers (calculated, isolated molecules, 298.15 K)**

**C11H13ClN4O5S (±0.3 kcal/mol)**

{"isomer": "CCO[C@H](OC)/C(=N/O)c1c(S(N)(=O)=O)cc(Cl)nc1C#N", "relative_enthalpy_kcal_per_mol": 0.8}
{"isomer": "CCO[C@H](OC)/C(=N\\O)c1c(S(N)(=O)=O)cc(Cl)nc1C#N", "relative_enthalpy_kcal_per_mol": 0.0}

**C16H19NS (±0.3 kcal/mol)**

{"isomer": "C(#C[C@H]1C[C@H]2NCCC[C@H]2CS1)c1ccccc1", "relative_enthalpy_kcal_per_mol": 7.3}
{"isomer": "C(#C[C@H]1C[C@@H]2NCCC[C@@H]2CS1)c1ccccc1", "relative_enthalpy_kcal_per_mol": 4.1}
{"isomer": "C(#C[C@H]1C[C@H]2NCCC[C@@H]2CS1)c1ccccc1", "relative_enthalpy_kcal_per_mol": 1.5}
{"isomer": "C(#C[C@H]1C[C@@H]2NCCC[C@H]2CS1)c1ccccc1", "relative_enthalpy_kcal_per_mol": 0.0}

**C12H20N4O3S (±0.3 kcal/mol)**

{"isomer": "CC(C)(C)N(O)[C@H]1CN[C@H]2CO[C@](S)(/C(C#N)=N\\O)[C@H]12", "relative_enthalpy_kcal_per_mol": 12.9}
{"isomer": "CC(C)(C)N(O)[C@H]1CN[C@H]2CO[C@](S)(/C(C#N)=N/O)[C@H]12", "relative_enthalpy_kcal_per_mol": 9.7}
{"isomer": "CC(C)(C)N(O)[C@H]1CN[C@H]2CO[C@@](S)(/C(C#N)=N/O)[C@H]12", "relative_enthalpy_kcal_per_mol": 7.0}
{"isomer": "CC(C)(C)N(O)[C@H]1CN[C@H]2CO[C@](S)(/C(C#N)=N/O)[C@@H]12", "relative_enthalpy_kcal_per_mol": 0.0}

**C10H10ClNO3 (±0.7 kcal/mol)**

{"isomer": "COC(=O)[C@H](Cl)NC(=O)c1ccccc1", "relative_enthalpy_kcal_per_mol": 6.1}
{"isomer": "CC(=O)O[C@H](Cl)NC(=O)c1ccccc1", "relative_enthalpy_kcal_per_mol": 0.0}

**C5H11N3O (±0.19 kcal/mol)**

{"isomer": "O/N=C\\N1CCCNC1", "relative_enthalpy_kcal_per_mol": 2.0}
{"isomer": "O/N=C/N1CCCNC1", "relative_enthalpy_kcal_per_mol": 0.0}

**C9H12N2O2 (±0.6 kcal/mol)**

{"isomer": "O=N[C@H](CCCO)c1ccncc1", "relative_enthalpy_kcal_per_mol": 70.9}
{"isomer": "C[C@H](CN)c1ccc([N+](=O)[O-])cc1", "relative_enthalpy_kcal_per_mol": 70.0}
{"isomer": "O=N[C@H](CCO)Cc1ccncc1", "relative_enthalpy_kcal_per_mol": 69.8}
{"isomer": "NC[C@H](Cc1ccccc1)[N+](=O)[O-]", "relative_enthalpy_kcal_per_mol": 68.6}
{"isomer": "Nc1ccc([C@H](CCO)N=O)cc1", "relative_enthalpy_kcal_per_mol": 63.1}
{"isomer": "N#C[C@H](CC=O)C(=O)NCC1CC1", "relative_enthalpy_kcal_per_mol": 34.7}
{"isomer": "NC(=O)C[C@H](CO)c1ccncc1", "relative_enthalpy_kcal_per_mol": 1.7}
{"isomer": "NC[C@H](Cc1ccncc1)C(=O)O", "relative_enthalpy_kcal_per_mol": 0.0}